**Torsional energies (calculated, gas phase, the rest relaxed at each angle, atoms numbered as in the SMILES, hydrogens last, from a machine-learned potential, ±0.1 kcal/mol)**

**O=Cc1cc(=O)cco1**

O1-C2-C3-C4 angle (degrees): relative energy (kcal/mol)
0: 0.2
30: 1.4
60: 4.6
90: 7.3
120: 5.1
150: 1.4
180: 0.0
210: 1.4
240: 5.1
270: 7.3
300: 4.6
330: 1.4

**N#CCN=C=N**

C2-C3-N4-C5 angle (degrees): relative energy (kcal/mol)
0: 0.0
30: 0.1
60: 0.5
90: 0.8
120: 1.0
150: 1.3
180: 1.6
210: 1.3
240: 1.0
270: 0.8
300: 0.5
330: 0.1